**Conformers, calculated (gas phase, atoms numbered as in the SMILES, hydrogens last, from a machine-learned potential, ±0.1 kcal/mol)**

Brc1cc(OC/C=N/[C@H]2CC[C@@H]3CCNC[C@H]32)c2nnoc2c1:

conformer	shape	ΔE (kcal/mol)
1	C3-C4-O5-C6 -154°; C4-O5-C6-C7 59°; O5-C6-C7-N8 -9°; C7-N8-C9-C10 103°; C11 on C12 equatorial; C9 on C17 equatorial	0.00
2	C3-C4-O5-C6 2°; C4-O5-C6-C7 79°; O5-C6-C7-N8 -108°; C7-N8-C9-C10 139°; C11 on C12 equatorial; C9 on C17 equatorial	0.12
3	C3-C4-O5-C6 -19°; C4-O5-C6-C7 -69°; O5-C6-C7-N8 5°; C7-N8-C9-C10 125°; C11 on C12 equatorial; C9 on C17 equatorial	0.87
4	C3-C4-O5-C6 3°; C4-O5-C6-C7 179°; O5-C6-C7-N8 143°; C7-N8-C9-C10 123°; C11 on C12 equatorial; C9 on C17 equatorial	2.04
5	C3-C4-O5-C6 -175°; C4-O5-C6-C7 180°; O5-C6-C7-N8 -127°; C7-N8-C9-C10 125°; C11 on C12 equatorial; C9 on C17 equatorial	2.51

Brc1cc(OC/C=N\[C@H]2CC[C@H]3CCNC[C@H]32)c2nnoc2c1:

conformer	shape	ΔE (kcal/mol)
1	C3-C4-O5-C6 1°; C4-O5-C6-C7 -179°; O5-C6-C7-N8 178°; C7-N8-C9-C10 142°; C11 on C12 axial; C9 on C17 equatorial	0.00
2	C3-C4-O5-C6 3°; C4-O5-C6-C7 -75°; O5-C6-C7-N8 147°; C7-N8-C9-C10 81°; C11 on C12 axial; C9 on C17 equatorial	0.02
3	C3-C4-O5-C6 1°; C4-O5-C6-C7 72°; O5-C6-C7-N8 -156°; C7-N8-C9-C10 162°; C11 on C12 axial; C9 on C17 equatorial	0.27